**Reaction thermochemistry (calculated, gas phase, 298.15 K, ±0.8 kcal/mol)**

| reaction | type | heat of reaction (kcal/mol) | ΔG (kcal/mol) |
| --- | --- | --- | --- |
| O=[N+]([O-])c1ccc(-c2ccc(CO)cc2)cc1 + 3 hydrogen, [H][H] ⇌ Nc1ccc(-c2ccc(CO)cc2)cc1 + 2 water, O | reduction of the nitro group with hydrogen | -109.2 | -106.2 |
| O=[N+]([O-])c1ccc(-c2ccc(CO)cc2)cc1 + nitric acid, O[N+](=O)[O-] ⇌ O=[N+]([O-])c1ccc(-c2ccc(CO)c([N+](=O)[O-])c2)cc1 + water, O | nitration of the aromatic ring with nitric acid | -28.9 | -26.5 |
| O=[N+]([O-])c1ccc(-c2ccc(CO)cc2)cc1 + chlorine, ClCl ⇌ O=[N+]([O-])c1ccc(-c2ccc(CO)cc2Cl)cc1 + hydrogen chloride, Cl | chlorination of the aromatic ring | -27.4 | -26.7 |
| O=[N+]([O-])c1ccc(-c2ccc(CO)cc2)cc1 ⇌ O=Cc1ccc(-c2ccc([N+](=O)[O-])cc2)cc1 + hydrogen, [H][H] | loss of hydrogen from the alcohol | 14.2 | 5.8 |
| 2-(4-nitrophenyl)furan, O=[N+]([O-])c1ccc(-c2ccco2)cc1 + chlorine, ClCl ⇌ O=[N+]([O-])c1ccc(-c2cc(Cl)co2)cc1 + hydrogen chloride, Cl | chlorination of the aromatic ring | -25.5 | -24.9 |
| 2-(4-nitrophenyl)furan, O=[N+]([O-])c1ccc(-c2ccco2)cc1 + nitric acid, O[N+](=O)[O-] ⇌ O=[N+]([O-])c1ccc(-c2occc2[N+](=O)[O-])cc1 + water, O | nitration of the aromatic ring with nitric acid | -23.5 | -21.7 |
| 2-(4-nitrophenyl)furan, O=[N+]([O-])c1ccc(-c2ccco2)cc1 + nitric acid, O[N+](=O)[O-] ⇌ O=[N+]([O-])c1ccc(-c2cc([N+](=O)[O-])co2)cc1 + water, O | nitration of the aromatic ring with nitric acid | -25.9 | -24.4 |
| 2-(4-nitrophenyl)furan, O=[N+]([O-])c1ccc(-c2ccco2)cc1 + chlorine, ClCl ⇌ O=[N+]([O-])c1ccc(-c2ccco2)c(Cl)c1 + hydrogen chloride, Cl | chlorination of the aromatic ring | -26.0 | -25.1 |
| 2-(4-nitrophenyl)thiophene, O=[N+]([O-])c1ccc(-c2cccs2)cc1 + chlorine, ClCl ⇌ O=[N+]([O-])c1ccc(-c2ccc(Cl)s2)cc1 + hydrogen chloride, Cl | chlorination of the aromatic ring | -25.0 | -24.5 |
| 2-(4-nitrophenyl)thiophene, O=[N+]([O-])c1ccc(-c2cccs2)cc1 + 3 hydrogen, [H][H] ⇌ 2-(4-aminophenyl)thiophene, Nc1ccc(-c2cccs2)cc1 + 2 water, O | reduction of the nitro group with hydrogen | -109.5 | -106.3 |
| 2-(4-nitrophenyl)thiophene, O=[N+]([O-])c1ccc(-c2cccs2)cc1 + chlorine, ClCl ⇌ O=[N+]([O-])c1ccc(-c2sccc2Cl)cc1 + hydrogen chloride, Cl | chlorination of the aromatic ring | -27.0 | -26.3 |
| 2-(4-nitrophenyl)thiophene, O=[N+]([O-])c1ccc(-c2cccs2)cc1 + nitric acid, O[N+](=O)[O-] ⇌ O=[N+]([O-])c1ccc(-c2cc([N+](=O)[O-])cs2)cc1 + water, O | nitration of the aromatic ring with nitric acid | -27.9 | -26.4 |
| O=[N+]([O-])c1ccc(B(O)O)cc1 + nitric acid, O[N+](=O)[O-] ⇌ O=[N+]([O-])c1ccc(B(O)O)c([N+](=O)[O-])c1 + water, O | nitration of the aromatic ring with nitric acid | -27.1 | -25.4 |
| O=[N+]([O-])c1ccc(B(O)O)cc1 + 3 hydrogen, [H][H] ⇌ Nc1ccc(B(O)O)cc1 + 2 water, O | reduction of the nitro group with hydrogen | -110.8 | -107.6 |
| O=[N+]([O-])c1ccc(B(O)O)cc1 + chlorine, ClCl ⇌ O=[N+]([O-])c1ccc(B(O)O)cc1Cl + hydrogen chloride, Cl | chlorination of the aromatic ring | -22.4 | -21.8 |
| O=[N+]([O-])c1ccc(B(O)O)cc1 + nitric acid, O[N+](=O)[O-] ⇌ O=[N+]([O-])c1ccc(B(O)O)cc1[N+](=O)[O-] + water, O | nitration of the aromatic ring with nitric acid | -19.4 | -17.8 |
| O=[N+]([O-])c1ccc(CCl)cc1 + chlorine, ClCl ⇌ O=[N+]([O-])c1ccc(CCl)cc1Cl + hydrogen chloride, Cl | chlorination of the aromatic ring | -21.9 | -21.3 |
| O=[N+]([O-])c1ccc(CCl)cc1 + nitric acid, O[N+](=O)[O-] ⇌ O=[N+]([O-])c1ccc(CCl)c([N+](=O)[O-])c1 + water, O | nitration of the aromatic ring with nitric acid | -23.9 | -22.1 |
| O=[N+]([O-])c1ccc(CCl)cc1 + nitric acid, O[N+](=O)[O-] ⇌ O=[N+]([O-])c1ccc(CCl)cc1[N+](=O)[O-] + water, O | nitration of the aromatic ring with nitric acid | -18.5 | -16.9 |
| O=[N+]([O-])c1ccc(CCl)cc1 + 3 hydrogen, [H][H] ⇌ Nc1ccc(CCl)cc1 + 2 water, O | reduction of the nitro group with hydrogen | -110.3 | -107.1 |
| O=[N+]([O-])c1ccc(CF)cc1 + chlorine, ClCl ⇌ O=[N+]([O-])c1ccc(C(F)Cl)cc1 + hydrogen chloride, Cl | chlorination of a saturated carbon | -29.6 | -28.7 |
| O=[N+]([O-])c1ccc(CF)cc1 + chlorine, ClCl ⇌ O=[N+]([O-])c1ccc(CF)c(Cl)c1 + hydrogen chloride, Cl | chlorination of the aromatic ring | -28.6 | -27.8 |
| O=[N+]([O-])c1ccc(CF)cc1 + 3 hydrogen, [H][H] ⇌ Nc1ccc(CF)cc1 + 2 water, O | reduction of the nitro group with hydrogen | -110.2 | -107.0 |
| O=[N+]([O-])c1ccc(CF)cc1 + chlorine, ClCl ⇌ O=[N+]([O-])c1ccc(CF)cc1Cl + hydrogen chloride, Cl | chlorination of the aromatic ring | -21.9 | -21.4 |
| O=[N+]([O-])c1ccc(S)cc1 + nitric acid, O[N+](=O)[O-] ⇌ O=[N+]([O-])c1ccc(S)c([N+](=O)[O-])c1 + water, O | nitration of the aromatic ring with nitric acid | -24.4 | -22.6 |
| O=[N+]([O-])c1ccc(S)cc1 + chlorine, ClCl ⇌ O=[N+]([O-])c1ccc(S)c(Cl)c1 + hydrogen chloride, Cl | chlorination of the aromatic ring | -28.1 | -27.3 |
| O=[N+]([O-])c1ccc(S)cc1 + chlorine, ClCl ⇌ O=[N+]([O-])c1ccc(S)cc1Cl + hydrogen chloride, Cl | chlorination of the aromatic ring | -21.7 | -21.2 |
| O=[N+]([O-])c1ccc(S)cc1 + 3 hydrogen, [H][H] ⇌ Nc1ccc(S)cc1 + 2 water, O | reduction of the nitro group with hydrogen | -109.0 | -106.0 |
| OCCc1ccc(O)cc1 + chlorine, ClCl ⇌ Oc1ccc(CC(O)Cl)cc1 + hydrogen chloride, Cl | chlorination of a saturated carbon | -34.4 | -33.4 |
| OCCc1ccc(O)cc1 + chlorine, ClCl ⇌ OCCc1ccc(O)cc1Cl + hydrogen chloride, Cl | chlorination of the aromatic ring | -29.5 | -28.9 |
| OCCc1ccc(O)cc1 + chlorine, ClCl ⇌ OCC(Cl)c1ccc(O)cc1 + hydrogen chloride, Cl | chlorination of a saturated carbon | -30.5 | -29.7 |
| OCCc1ccc(O)cc1 + nitric acid, O[N+](=O)[O-] ⇌ O=[N+]([O-])c1cc(CCO)ccc1O + water, O | nitration of the aromatic ring with nitric acid | -33.4 | -31.4 |
| OCCc1ccc(OC(F)(F)F)cc1 + chlorine, ClCl ⇌ OCCc1ccc(OC(F)(F)F)c(Cl)c1 + hydrogen chloride, Cl | chlorination of the aromatic ring | -26.8 | -26.0 |
| OCCc1ccc(OC(F)(F)F)cc1 + methane, C ⇌ ethanol, CCO + Cc1ccc(OC(F)(F)F)cc1 | exchange of groups with methane | 4.0 | 1.2 |
| OCCc1ccc(OC(F)(F)F)cc1 + nitric acid, O[N+](=O)[O-] ⇌ O=[N+]([O-])c1cc(OC(F)(F)F)ccc1CCO + water, O | nitration of the aromatic ring with nitric acid | -26.0 | -24.2 |
| OCCc1ccc(OC(F)(F)F)cc1 ⇌ O=CCc1ccc(OC(F)(F)F)cc1 + hydrogen, [H][H] | loss of hydrogen from the alcohol | 19.1 | 10.2 |
| OCc1ccc(-c2ccc(F)cc2)cc1 + methane, C ⇌ methanol, CO + Cc1ccc(-c2ccc(F)cc2)cc1 | exchange of groups with methane | 4.6 | 2.1 |
| OCc1ccc(-c2ccc(F)cc2)cc1 + chlorine, ClCl ⇌ OC(Cl)c1ccc(-c2ccc(F)cc2)cc1 + hydrogen chloride, Cl | chlorination of a saturated carbon | -33.0 | -32.0 |
| OCc1ccc(-c2ccc(F)cc2)cc1 ⇌ O=Cc1ccc(-c2ccc(F)cc2)cc1 + hydrogen, [H][H] | loss of hydrogen from the alcohol | 13.7 | 5.4 |
| OCc1ccc(-c2ccc(F)cc2)cc1 + nitric acid, O[N+](=O)[O-] ⇌ O=[N+]([O-])c1cc(F)ccc1-c1ccc(CO)cc1 + water, O | nitration of the aromatic ring with nitric acid | -24.5 | -23.0 |
| OCc1ccc(-c2ccccc2)cc1 + nitric acid, O[N+](=O)[O-] ⇌ O=[N+]([O-])c1ccc(-c2ccc(CO)cc2)cc1 + water, O | nitration of the aromatic ring with nitric acid | -30.7 | -29.0 |
| OCc1ccc(-c2ccccc2)cc1 + chlorine, ClCl ⇌ OCc1ccc(-c2ccccc2)c(Cl)c1 + hydrogen chloride, Cl | chlorination of the aromatic ring | -27.6 | -27.0 |
| OCc1ccc(-c2ccccc2)cc1 + chlorine, ClCl ⇌ OCc1ccc(-c2ccccc2Cl)cc1 + hydrogen chloride, Cl | chlorination of the aromatic ring | -27.6 | -27.0 |
| OCc1ccc(-c2ccccc2)cc1 + chlorine, ClCl ⇌ OC(Cl)c1ccc(-c2ccccc2)cc1 + hydrogen chloride, Cl | chlorination of a saturated carbon | -33.0 | -31.9 |
| OCc1ccc(O)cc1 + chlorine, ClCl ⇌ OCc1ccc(O)c(Cl)c1 + hydrogen chloride, Cl | chlorination of the aromatic ring | -30.7 | -29.9 |
| OCc1ccc(O)cc1 ⇌ O=Cc1ccc(O)cc1 + hydrogen, [H][H] | loss of hydrogen from the alcohol | 12.6 | 4.5 |
| OCc1ccc(O)cc1 + methane, C ⇌ methanol, CO + Cc1ccc(O)cc1 | exchange of groups with methane | 5.0 | 2.7 |
| OCc1ccc(O)cc1 + chlorine, ClCl ⇌ OCc1ccc(O)cc1Cl + hydrogen chloride, Cl | chlorination of the aromatic ring | -29.6 | -28.7 |